Relaxed molecules, calculated positions (Å). Atoms in the order of the SMILES, hydrogens last

{"atoms": ["C", "C", "C", "C", "C", "C", "C", "Si", "C", "C", "C", "H", "H", "H", "H", "H", "H", "H", "H", "H", "H", "H", "H", "H", "H", "H", "H", "H", "H", "H", "H"],
 "positions": [[-3.008, -1.651, 1.214], [-1.718, -2.07, 0.511], [-0.603, -1.104, 0.781], [0.055, -0.333, -0.103], [-0.254, -0.355, -1.569], [-0.609, 0.918, -2.295], [-1.646, -0.151, -2.101], [1.49, 0.73, 0.466], [2.928, 0.442, -0.693], [1.06, 2.553, 0.448], [1.979, 0.263, 2.21], [-3.8, -2.382, 1.054], [-2.85, -1.555, 2.288], [-3.354, -0.687, 0.843], [-1.416, -3.053, 0.884], [-1.884, -2.173, -0.559], [-0.315, -1.041, 1.828], [0.362, -1.036, -2.144], [-0.207, 1.07, -3.286], [-0.717, 1.814, -1.703], [-2.425, 0.047, -1.38], [-1.955, -0.726, -2.962], [2.655, 0.69, -1.72], [3.783, 1.062, -0.415], [3.249, -0.601, -0.674], [0.919, 2.928, -0.566], [0.148, 2.748, 1.013], [1.867, 3.132, 0.905], [2.236, -0.794, 2.286], [1.181, 0.469, 2.923], [2.851, 0.844, 2.518]]}

Bonds of each atom but hydrogen, with their lengths:
C1: C2 1.528, H12 1.090, H13 1.090, H14 1.089
C2: C1 1.528, C3 1.500, H15 1.094, H16 1.088
C3: C2 1.500, C4 1.345, H17 1.088
C4: C3 1.345, C5 1.498, Si8 1.874
C5: C4 1.498, C6 1.508, C7 1.504, H18 1.083
C6: C5 1.508, C7 1.502, H19 1.080, H20 1.079
C7: C5 1.504, C6 1.502, H21 1.080, H22 1.080
Si8: C4 1.874, C9 1.869, C10 1.873, C11 1.870
C9: Si8 1.869, H23 1.091, H24 1.092, H25 1.091
C10: Si8 1.873, H26 1.090, H27 1.090, H28 1.093
C11: Si8 1.870, H29 1.090, H30 1.090, H31 1.092

Double bond: C3=C4

C3=C4 E: C2 and Si8 on opposite sides

SMILES: CC/C=C(\C1CC1)[Si](C)(C)C


{"atoms": ["C", "C", "C", "O", "C", "C", "C", "C", "C", "C", "C", "C", "C", "H", "H", "H", "H", "H", "H", "H", "H", "H", "H", "H", "H", "H", "H", "H", "H", "H", "H"],
 "positions": [[-0.587, -0.33, 2.646], [0.711, -0.228, 2.368], [1.298, -0.509, 1.016], [2.032, 0.613, 0.537], [1.215, 1.737, 0.222], [0.36, 1.498, -0.981], [-0.973, 1.519, -0.95], [-1.85, 1.292, -2.108], [-3.158, 0.566, -1.899], [-3.161, 2.035, -2.187], [2.248, -1.668, 1.055], [2.478, -2.448, -0.204], [1.685, -3.052, 0.922], [-1.298, -0.614, 1.88], [-0.972, -0.144, 3.639], [1.417, 0.066, 3.137], [0.483, -0.745, 0.319], [0.589, 2.011, 1.076], [1.92, 2.547, 0.039], [0.877, 1.285, -1.911], [-1.472, 1.719, -0.003], [-1.343, 1.109, -3.045], [-3.386, 0.248, -0.892], [-3.487, -0.106, -2.676], [-3.391, 2.708, -1.375], [-3.493, 2.363, -3.16], [3.093, -1.538, 1.718], [1.941, -2.125, -1.083], [3.469, -2.832, -0.39], [0.615, -3.139, 0.795], [2.139, -3.842, 1.499]]}

Bonds of each atom but hydrogen, with their lengths:
C1: C2 1.331, H14 1.083, H15 1.081
C2: C1 1.331, C3 1.500, H16 1.085
C3: C2 1.500, O4 1.424, C11 1.499, H17 1.098
O4: C3 1.424, C5 1.425
C5: O4 1.425, C6 1.495, H18 1.094, H19 1.089
C6: C5 1.495, C7 1.334, H20 1.085
C7: C6 1.334, C8 1.470, H21 1.089
C8: C7 1.470, C9 1.511, C10 1.509, H22 1.081
C9: C8 1.511, C10 1.497, H23 1.080, H24 1.079
C10: C8 1.509, C9 1.497, H25 1.079, H26 1.079
C11: C3 1.499, C12 1.499, C13 1.500, H27 1.082
C12: C11 1.499, C13 1.504, H28 1.080, H29 1.079
C13: C11 1.500, C12 1.504, H30 1.081, H31 1.078

Double bonds: C1=C2, C6=C7

C3 [C@@H]: H17, O4, C11 clockwise seen from C2
C6=C7 E: C5 and C8 on opposite sides

SMILES: C=C[C@@H](OC/C=C/C1CC1)C1CC1